**Computed conformers of CCO[C@H]1CC[C@H](/N=C/[C@H]2O[C@@H]2Cl)O[C@]2(CC)CSC[C@H](C)[C@H]2C1 (isolated molecules, atoms numbered as in the SMILES, hydrogens last, machine-learned potential, ±0.4 kJ/mol)**

conformer,shape,ΔE (kJ/mol)
1,C1-C2-O3-C4 -177°; C2-O3-C4-C5 160°; C6-C7-N8-C9 101°; N8-C9-C10-O11 147°; O14-C15-C16-C17 -68°; O14 on C15 equatorial; C16 on C15 axial; C22 on C21 equatorial; C24 on C23 equatorial,0.00
2,C1-C2-O3-C4 -81°; C2-O3-C4-C5 159°; C6-C7-N8-C9 -113°; N8-C9-C10-O11 -47°; O14-C15-C16-C17 90°; O14 on C15 equatorial; C16 on C15 axial; C22 on C21 equatorial; C24 on C23 equatorial,11.10
3,C1-C2-O3-C4 84°; C2-O3-C4-C5 85°; C6-C7-N8-C9 -110°; N8-C9-C10-O11 -40°; O14-C15-C16-C17 -59°,18.72
4,C1-C2-O3-C4 171°; C2-O3-C4-C5 68°; C6-C7-N8-C9 94°; N8-C9-C10-O11 145°; O14-C15-C16-C17 -57°,19.71
5,C1-C2-O3-C4 -67°; C2-O3-C4-C5 -44°; C6-C7-N8-C9 -125°; N8-C9-C10-O11 147°; O14-C15-C16-C17 164°; O14 on C15 equatorial; C16 on C15 axial; C22 on C21 equatorial; C24 on C23 equatorial,22.38